# Bond strengths (calculated, gas phase, 298.15 K, some bonds left out, ±0.5 kcal/mol)

## CC(C)(C[N+](=O)[O-])[N+](=O)[O-]

bond: radicals formed | bond dissociation enthalpy (kcal/mol)
- C-C: methyl radical, [CH3] + C[C](C[N+](=O)[O-])[N+](=O)[O-] | 85.3
- C-C: C[C](C)[N+](=O)[O-] + [CH2][N+](=O)[O-] | 80.6
- C-H: [CH2]C(C)(C[N+](=O)[O-])[N+](=O)[O-] + hydrogen atom, [H] | 103.2
- C-H: CC(C)([CH][N+](=O)[O-])[N+](=O)[O-] + hydrogen atom, [H] | 99.6
- C-N: [CH2]C(C)(C)[N+](=O)[O-] + O=[N+][O-] | 58.9
- C-N: C[C](C)C[N+](=O)[O-] + O=[N+][O-] | 56.6

## CC(CN)Oc1ccccc1

- C-C: methyl radical, [CH3] + NC[CH]Oc1ccccc1 | 87.9
- C-C: C[CH]Oc1ccccc1 + [CH2]N | 80.3
- C-N: [CH2]C(C)Oc1ccccc1 + amino radical, [NH2] | 87.1
- C-O: C[CH]CN + phenoxy radical, [O]c1ccccc1 | 69.1
- C-O: CC([O])CN + phenyl radical, [c]1ccccc1 | 101.6
- C-H: [CH2]C(CN)Oc1ccccc1 + hydrogen atom, [H] | 102.0
- C-H: C[C](CN)Oc1ccccc1 + hydrogen atom, [H] | 96.3
- C-H: CC([CH]N)Oc1ccccc1 + hydrogen atom, [H] | 93.4
- N-H: CC(C[NH])Oc1ccccc1 + hydrogen atom, [H] | 100.5
- C-H: CC(CN)Oc1[c]cccc1 + hydrogen atom, [H] | 112.8
- C-H: CC(CN)Oc1c[c]ccc1 + hydrogen atom, [H] | 112.5
- C-H: CC(CN)Oc1cc[c]cc1 + hydrogen atom, [H] | 113.7

## C1CCc2n[nH]nc2C1

- C-H: [CH]1CCc2n[nH]nc2C1 + hydrogen atom, [H] | 99.2
- C-H: [CH]1CCCc2n[nH]nc21 + hydrogen atom, [H] | 89.6
- N-H: C1CCC2=N[N]N=C2C1 + hydrogen atom, [H] | 105.5

## CN(C)C1CCCC1c1ccccc1

- C-N: methyl radical, [CH3] + C[N]C1CCCC1c1ccccc1 | 77.0
- C-N: C[N]C + [CH]1CCCC1c1ccccc1 | 76.4
- C-C: CN(C)C1[CH]CCC1 + phenyl radical, [c]1ccccc1 | 100.3
- C-H: [CH2]N(C)C1CCCC1c1ccccc1 + hydrogen atom, [H] | 92.9
- C-H: CN(C)[C]1CCCC1c1ccccc1 + hydrogen atom, [H] | 89.3
- C-H: CN(C)C1[CH]CCC1c1ccccc1 + hydrogen atom, [H] | 97.0
- C-H: CN(C)C1C[CH]CC1c1ccccc1 + hydrogen atom, [H] | 96.8
- C-H: CN(C)C1CC[CH]C1c1ccccc1 + hydrogen atom, [H] | 96.6
- C-H: CN(C)C1CCC[C]1c1ccccc1 + hydrogen atom, [H] | 84.6
- C-H: CN(C)C1CCCC1c1[c]cccc1 + hydrogen atom, [H] | 111.5
- C-H: CN(C)C1CCCC1c1c[c]ccc1 + hydrogen atom, [H] | 112.3
- C-H: CN(C)C1CCCC1c1cc[c]cc1 + hydrogen atom, [H] | 112.9

## CC(N)(O)Br

- C-C: methyl radical, [CH3] + N[C](O)Br | 86.3
- C-N: C[C](O)Br + amino radical, [NH2] | 89.9
- C-O: C[C](N)Br + hydroxyl radical, [OH] | 97.2
- C-Br: C[C](N)O + bromine atom, [Br] | 70.0

## CN(C)C(N)n1ccnn1

- C-N: methyl radical, [CH3] + C[N]C(N)n1ccnn1 | 81.6
- C-N: C[N]C + N[CH]n1ccnn1 | 75.4
- C-N: CN(C)[CH]n1ccnn1 + amino radical, [NH2] | 85.1
- C-N: CN(C)[CH]N + C1=CN=N[N]1 | 93.9
- C-H: [CH2]N(C)C(N)n1ccnn1 + hydrogen atom, [H] | 94.0
- C-H: CN(C)[C](N)n1ccnn1 + hydrogen atom, [H] | 91.2
- N-H: CN(C)C([NH])n1ccnn1 + hydrogen atom, [H] | 104.0
- C-H: CN(C)C(N)n1[c]cnn1 + hydrogen atom, [H] | 121.4
- C-H: CN(C)C(N)n1c[c]nn1 + hydrogen atom, [H] | 119.3

## NCNC(=O)CC(=O)OO

- C-N: amino radical, [NH2] + [CH2]NC(=O)CC(=O)OO | 82.9
- C-N: [CH2]N + [NH]C(=O)CC(=O)OO | 95.3
- C-N: [NH]CN + O=[C]CC(=O)OO | 100.5
- C-C: NCN[C]=O + [CH2]C(=O)OO | 83.6
- C-O: NCNC(=O)C[C]=O + [O]O | 82.6
- O-O: NCNC(=O)CC([O])=O + hydroxyl radical, [OH] | 47.0
- N-H: [NH]CNC(=O)CC(=O)OO + hydrogen atom, [H] | 102.4
- C-H: N[CH]NC(=O)CC(=O)OO + hydrogen atom, [H] | 93.3
- N-H: NC[N]C(=O)CC(=O)OO + hydrogen atom, [H] | 110.2
- C-H: NCNC(=O)[CH]C(=O)OO + hydrogen atom, [H] | 93.1
- O-H: NCNC(=O)CC(=O)O[O] + hydrogen atom, [H] | 98.0